Enthalpies of isomers of C9H13N5O2S, calculated (isolated molecules, 298.15 K, machine-learned potential, ±0.3 kcal/mol):

isomer	enthalpy above the lowest of these (kcal/mol)
NN[C@H]1CCO[C@H](NC(=O)c2cnccn2)S1	0.8
NN[C@H]1CCO[C@@H](NC(=O)c2cnccn2)S1	0.0